## Reaction thermochemistry (computed, isolated molecules, 298.15 K, from a machine-learned potential, ±3 kJ/mol)

reaction: heat of reaction (kJ/mol)
NC1CCCCC1[N+](=O)[O-] + ClCl (chlorine) -> NC1CCCC(Cl)C1[N+](=O)[O-] + Cl (hydrogen chloride): -122.6
NC1CCCCC1c1ccccc1 + ClCl (chlorine) -> NC1CCCCC1c1ccc(Cl)cc1 + Cl (hydrogen chloride): -109.0
NCC1CCCCC1Br + ClCl (chlorine) -> NCC1CCC(Cl)CC1Br + Cl (hydrogen chloride): -132.5